Relaxed molecules: computed positions (bohr); atoms in the order of the SMILES, hydrogens last

CC(C)(C)c1ccc(Br)s1:

Bonds of each atom but hydrogen, with their lengths:
C1: C2 2.885, H11 2.059, H12 2.060, H13 2.060
C2: C1 2.885, C3 2.895, C4 2.896, C5 2.854
C3: C2 2.895, H14 2.061, H15 2.059, H16 2.060
C4: C2 2.896, H17 2.062, H18 2.059, H19 2.059
C5: C2 2.854, C6 2.585, S10 3.275
C6: C5 2.585, C7 2.693, H20 2.039
C7: C6 2.693, C8 2.571, H21 2.039
C8: C7 2.571, Br9 3.531, S10 3.243
Br9: C8 3.531
S10: C5 3.275, C8 3.243

atom,x (bohr),y (bohr),z (bohr)
C1,1.523,-3.013,-1.527
C2,0.787,-0.224,-1.466
C3,-0.934,0.350,-3.722
C4,3.184,1.390,-1.654
C5,-0.581,0.358,0.970
C6,-1.174,-1.214,2.934
C7,-2.479,0.004,4.951
C8,-2.850,2.500,4.460
Br9,-4.476,4.852,6.531
S10,-1.637,3.396,1.589
H11,2.502,-3.422,-3.292
H12,2.787,-3.486,0.029
H13,-0.136,-4.229,-1.419
H14,-1.459,2.342,-3.769
H15,-2.661,-0.766,-3.624
H16,0.041,-0.098,-5.481
H17,4.201,0.942,-3.391
H18,2.728,3.398,-1.677
H19,4.430,1.033,-0.054
H20,-0.695,-3.196,2.955
H21,-3.107,-0.916,6.659

NC/C=C(/c1ccco1)C1CC1:

Bonds of each atom but hydrogen, with their lengths:
N1: C2 2.773, H13 1.913, H14 1.913
C2: N1 2.773, C3 2.830, H15 2.062, H16 2.053
C3: C2 2.830, C4 2.543, H17 2.051
C4: C3 2.543, C5 2.754, C10 2.821
C5: C4 2.754, C6 2.578, O9 2.579
C6: C5 2.578, C7 2.704, H18 2.031
C7: C6 2.704, C8 2.559, H19 2.031
C8: C7 2.559, O9 2.568, H20 2.029
O9: C5 2.579, C8 2.568
C10: C4 2.821, C11 2.841, C12 2.846, H21 2.046
C11: C10 2.841, C12 2.834, H22 2.039, H23 2.040
C12: C10 2.846, C11 2.834, H24 2.041, H25 2.041

atom,x (bohr),y (bohr),z (bohr)
N1,-6.004,2.851,1.022
C2,-3.325,3.553,1.161
C3,-1.663,2.190,-0.680
C4,0.257,0.619,-0.120
C5,1.792,-0.485,-2.123
C6,3.878,-1.999,-2.074
C7,4.600,-2.401,-4.649
C8,2.901,-1.113,-6.064
O9,1.181,0.068,-4.567
C10,1.055,-0.035,2.506
C11,-0.821,-0.978,4.420
C12,1.095,-2.759,3.331
H13,-6.690,3.250,-0.719
H14,-6.178,0.958,1.233
H15,-3.209,5.579,0.796
H16,-2.677,3.261,3.087
H17,-2.072,2.520,-2.663
H18,4.779,-2.731,-0.408
H19,6.161,-3.498,-5.344
H20,2.658,-0.857,-8.062
H21,2.573,1.118,3.249
H22,-0.601,-0.374,6.355
H23,-2.753,-1.207,3.807
H24,0.429,-4.142,1.986
H25,2.633,-3.380,4.521